**Tautomers (calculated, isolated molecules, 298.15 K, from a machine-learned potential, ±0.5 kcal/mol)**

tautomer A	tautomer B	ΔH (A to B) (kcal/mol)	ΔG (A to B) (kcal/mol)	B at equilibrium (%)
N#Cc1ccc2[nH]c(Cl)nc2c1	N#Cc1ccc2nc(Cl)[nH]c2c1	0.0	0.0	50
N#Cc1ccc2[nH]c(F)nc2c1	N#Cc1ccc2nc(F)[nH]c2c1	0.0	0.0	52
N#Cc1ccc2[nH]c(=O)[nH]c2c1	N#Cc1ccc2nc(O)[nH]c2c1	10.6	10.8	<1
N#Cc1ccc2[nH]c(O)nc2c1	N#Cc1ccc2nc(O)[nH]c2c1	-0.1	-0.1	53
N#Cc1ccc2[nH]c(S)nc2c1	N#Cc1ccc2nc(S)[nH]c2c1	0.0	0.0	52
N#Cc1ccc2[nH]c(=S)[nH]c2c1	N#Cc1ccc2nc(S)[nH]c2c1	7.2	6.6	<1